**Calculated enthalpies of homolysis (isolated molecules, 298.15 K, ±0.5 kcal/mol)**

O=C(S)CF:

bond,radicals formed,enthalpy of homolysis (kcal/mol)
C-F,[CH2]C(=O)S + [F] (fluorine atom),104.5
C-H,O=C(S)[CH]F + [H] (hydrogen atom),92.7
S-H,O=C([S])CF + [H] (hydrogen atom),89.1
C-C,O=[C]S + [CH2]F,79.9
C-S,O=[C]CF + [SH] (sulfanyl radical),75.2

NCC(=O)Nc1cccc(C(=O)O)c1:

bond,radicals formed,enthalpy of homolysis (kcal/mol)
C-H,NCC(=O)Nc1[c]c(C(=O)O)ccc1 + [H] (hydrogen atom),114.6
C-H,NCC(=O)Nc1cc[c]c(C(=O)O)c1 + [H] (hydrogen atom),114.5
C-H,NCC(=O)Nc1[c]ccc(C(=O)O)c1 + [H] (hydrogen atom),113.6
C-N,[NH]C(=O)CN + O=C(O)c1c[c]ccc1,113.1
C-H,NCC(=O)Nc1c[c]cc(C(=O)O)c1 + [H] (hydrogen atom),112.9
C-O,NCC(=O)Nc1cccc([C]=O)c1 + [OH] (hydroxyl radical),109.6
O-H,NCC(=O)Nc1cccc(C([O])=O)c1 + [H] (hydrogen atom),109.4
C-C,NCC(=O)Nc1c[c]ccc1 + O=[C]O,107.1
N-H,[NH]CC(=O)Nc1cccc(C(=O)O)c1 + [H] (hydrogen atom),100.1
N-H,NCC(=O)[N]c1cccc(C(=O)O)c1 + [H] (hydrogen atom),100.0
C-N,NC[C]=O + [NH]c1cccc(C(=O)O)c1,86.4
C-H,N[CH]C(=O)Nc1cccc(C(=O)O)c1 + [H] (hydrogen atom),85.3
C-N,[NH2] (amino radical) + [CH2]C(=O)Nc1cccc(C(=O)O)c1,84.7
C-C,[CH2]N + O=[C]Nc1cccc(C(=O)O)c1,83.5

O=C(CCO)OCO:

bond,radicals formed,enthalpy of homolysis (kcal/mol)
O-H,[O]CCC(=O)OCO + [H] (hydrogen atom),105.6
O-H,[O]COC(=O)CCO + [H] (hydrogen atom),105.3
C-O,[CH2]OC(=O)CCO + [OH] (hydroxyl radical),98.5
C-O,O=[C]CCO + [O]CO,98.0
C-H,O=C(CCO)O[CH]O + [H] (hydrogen atom),96.3
C-C,O=[C]OCO + [CH2]CO,94.7
C-H,O=C(C[CH]O)OCO + [H] (hydrogen atom),94.5
C-H,O=C([CH]CO)OCO + [H] (hydrogen atom),94.1
C-O,[CH2]CC(=O)OCO + [OH] (hydroxyl radical),94.0
C-O,[O]C(=O)CCO + [CH2]O,92.5
C-C,[CH2]C(=O)OCO + [CH2]O,82.9

O=[N+]([O-])CSCOc1ccccc1:

bond,radicals formed,enthalpy of homolysis (kcal/mol)
C-H,O=[N+]([O-])CSCOc1cc[c]cc1 + [H] (hydrogen atom),113.8
C-H,O=[N+]([O-])CSCOc1c[c]ccc1 + [H] (hydrogen atom),112.7
C-H,O=[N+]([O-])CSCOc1[c]cccc1 + [H] (hydrogen atom),112.0
C-O,[O]CSC[N+](=O)[O-] + [c]1ccccc1 (phenyl radical),101.0
C-H,O=[N+]([O-])CS[CH]Oc1ccccc1 + [H] (hydrogen atom),93.0
C-H,O=[N+]([O-])[CH]SCOc1ccccc1 + [H] (hydrogen atom),92.6
C-S,O=[N+]([O-])C[S] + [CH2]Oc1ccccc1,73.8
C-S,[CH2][N+](=O)[O-] + [S]COc1ccccc1,72.8
C-O,[CH2]SC[N+](=O)[O-] + [O]c1ccccc1 (phenoxy radical),61.1
C-N,O=[N+][O-] + [CH2]SCOc1ccccc1,53.0

COC(=O)c1ncncn1:

bond,radicals formed,enthalpy of homolysis (kcal/mol)
C-H,COC(=O)c1n[c]ncn1 + [H] (hydrogen atom),108.5
C-H,[CH2]OC(=O)c1ncncn1 + [H] (hydrogen atom),99.3
C-O,C[O] (methoxy radical) + O=[C]c1ncncn1,98.3
C-C,CO[C]=O + [c]1ncncn1,95.9
C-O,[CH3] (methyl radical) + [O]C(=O)c1ncncn1,87.7

C#CCC(C)N:

bond,radicals formed,enthalpy of homolysis (kcal/mol)
C-H,[C]#CCC(C)N + [H] (hydrogen atom),133.1
C-C,[C]#C + [CH2]C(C)N,126.8
C-H,C#CCC([CH2])N + [H] (hydrogen atom),102.3
N-H,C#CCC(C)[NH] + [H] (hydrogen atom),101.1
C-H,C#CC[C](C)N + [H] (hydrogen atom),91.7
C-H,C#C[CH]C(C)N + [H] (hydrogen atom),90.3
C-N,C#CC[CH]C + [NH2] (amino radical),87.8
C-C,C#CC[CH]N + [CH3] (methyl radical),84.1
C-C,C#C[CH2] + C[CH]N,73.0

CN(C)CCc1cccc(C2CC2)c1:

bond,radicals formed,enthalpy of homolysis (kcal/mol)
C-H,CN(C)CCc1[c]ccc(C2CC2)c1 + [H] (hydrogen atom),113.0
C-H,CN(C)CCc1[c]c(C2CC2)ccc1 + [H] (hydrogen atom),112.6
C-C,CN(C)CCc1c[c]ccc1 + [CH]1CC1,112.4
C-H,CN(C)CCc1c[c]cc(C2CC2)c1 + [H] (hydrogen atom),112.3
C-H,CN(C)CCc1cc[c]c(C2CC2)c1 + [H] (hydrogen atom),112.3
C-H,CN(C)CCc1cccc(C2[CH]C2)c1 + [H] (hydrogen atom),108.1
C-C,[CH2]CN(C)C + [c]1cccc(C2CC2)c1,102.3
C-H,CN(C)CCc1cccc([C]2CC2)c1 + [H] (hydrogen atom),97.7
C-H,[CH2]N(C)CCc1cccc(C2CC2)c1 + [H] (hydrogen atom),92.5
C-H,CN(C)[CH]Cc1cccc(C2CC2)c1 + [H] (hydrogen atom),92.3
C-H,CN(C)C[CH]c1cccc(C2CC2)c1 + [H] (hydrogen atom),88.9
C-N,C[N]C + [CH2]Cc1cccc(C2CC2)c1,79.6
C-N,[CH3] (methyl radical) + C[N]CCc1cccc(C2CC2)c1,77.6
C-C,[CH2]N(C)C + [CH2]c1cccc(C2CC2)c1,68.9

C#Cc1nc(N(C)C)cc([N+](=O)[O-])n1:

bond,radicals formed,enthalpy of homolysis (kcal/mol)
C-H,[C]#Cc1nc(N(C)C)cc([N+](=O)[O-])n1 + [H] (hydrogen atom),134.0
C-C,[C]#C + CN(C)c1cc([N+](=O)[O-])n[c]n1,132.9
C-H,C#Cc1nc(N(C)C)[c]c([N+](=O)[O-])n1 + [H] (hydrogen atom),114.7
C-N,C#Cc1n[c]cc([N+](=O)[O-])n1 + C[N]C,103.3
C-H,C#Cc1nc(N([CH2])C)cc([N+](=O)[O-])n1 + [H] (hydrogen atom),91.7
C-N,C#Cc1nc([N]C)cc([N+](=O)[O-])n1 + [CH3] (methyl radical),82.2
C-N,C#Cc1n[c]cc(N(C)C)n1 + O=[N+][O-],65.5